## Conformers, computed (gas phase, atoms numbered as in the SMILES, hydrogens last, ±0.1 kcal/mol)

### CC(=O)[C@H]1C(=O)NC(=O)[C@@H]1[C@H]1CO1

conformer,shape,ΔE (kcal/mol)
1,C1-C2-C4-C5 71°; C8-C10-C11-C12 -157°,0.00
2,C1-C2-C4-C5 81°; C8-C10-C11-C12 102°,1.53
3,C1-C2-C4-C5 73°; C8-C10-C11-C12 -13°,4.46

### CC(=O)[C@H]1C(=O)NC(=O)[C@@H]1[C@@H]1CO1

conformer,shape,ΔE (kcal/mol)
1,C1-C2-C4-C5 71°; C8-C10-C11-C12 17°,0.00
2,C1-C2-C4-C5 77°; C8-C10-C11-C12 -82°,0.63

### CC(=O)[C@H]1C(=O)NC(=O)[C@H]1Oc1ccccc1

conformer,shape,ΔE (kcal/mol)
1,C1-C2-C4-C5 -22°; C8-C10-O11-C12 -97°; C10-O11-C12-C13 -152°,0.00
2,C1-C2-C4-C5 -22°; C8-C10-O11-C12 -93°; C10-O11-C12-C13 -159°,0.02
3,C1-C2-C4-C5 142°; C8-C10-O11-C12 -158°; C10-O11-C12-C13 -7°,0.44
4,C1-C2-C4-C5 119°; C8-C10-O11-C12 179°; C10-O11-C12-C13 21°,0.53

### CC(=O)[C@H]1C(=O)NC(=O)[C@@H]1Oc1ccccc1

conformer,shape,ΔE (kcal/mol)
1,C1-C2-C4-C5 80°; C8-C10-O11-C12 172°; C10-O11-C12-C13 170°,0.00
2,C1-C2-C4-C5 80°; C8-C10-O11-C12 168°; C10-O11-C12-C13 -6°,0.01
3,C1-C2-C4-C5 77°; C8-C10-O11-C12 94°; C10-O11-C12-C13 -25°,0.46
4,C1-C2-C4-C5 79°; C8-C10-O11-C12 92°; C10-O11-C12-C13 162°,0.74